# Calculated bond dissociation enthalpy by substituent (gas phase, 298.15 K, from a machine-learned potential, ±0.019 eV)

substituent,molecule,product,bond dissociation enthalpy (eV)
H,COC(=S)CC=O,[CH2]OC(=S)CC=O + [H],4.324
acetamido,CC(=O)NCOC(=S)CC=O,CC(=O)N[CH]OC(=S)CC=O + [H],4.285
methyl,CCOC(=S)CC=O,C[CH]OC(=S)CC=O + [H],4.243
cyclopropyl,O=CCC(=S)OCC1CC1,O=CCC(=S)O[CH]C1CC1 + [H],4.186
methylsulfonyl,CS(=O)(=O)COC(=S)CC=O,CS(=O)(=O)[CH]OC(=S)CC=O + [H],4.291
methoxycarbonyl,COC(=O)COC(=S)CC=O,COC(=O)[CH]OC(=S)CC=O + [H],4.084

substituent,molecule,product,bond dissociation enthalpy (eV)
H,CSSCC(C)C,[CH3] + CC(C)CS[S],2.529
2-thienyl,CC(C)CSSCc1cccs1,CC(C)CS[S] + [CH2]c1cccs1,1.972
carboxy,CC(C)CSSCC(=O)O,CC(C)CS[S] + [CH2]C(=O)O,2.306
propynyl,CC#CCSSCC(C)C,[CH2]C#CC + CC(C)CS[S],2.023
methylsulfonyl,CC(C)CSSCS(C)(=O)=O,CC(C)CS[S] + [CH2]S(C)(=O)=O,2.656
4-nitrophenyl,CC(C)CSSCc1ccc([N+](=O)[O-])cc1,CC(C)CS[S] + [CH2]c1ccc([N+](=O)[O-])cc1,2.085

substituent,molecule,product,bond dissociation enthalpy (eV)
carboxymethyl,O=C(O)CCC(=O)C(O)CC(=O)O,[O]C(CC(=O)O)C(=O)CCC(=O)O + [H],4.673
2-furyl,O=C(O)CC(O)C(=O)Cc1ccco1,[O]C(CC(=O)O)C(=O)Cc1ccco1 + [H],4.685
isopropyl,CC(C)CC(=O)C(O)CC(=O)O,CC(C)CC(=O)C([O])CC(=O)O + [H],4.587
4-methylphenyl,Cc1ccc(CC(=O)C(O)CC(=O)O)cc1,Cc1ccc(CC(=O)C([O])CC(=O)O)cc1 + [H],4.594
H,CC(=O)C(O)CC(=O)O,CC(=O)C([O])CC(=O)O + [H],4.624
carboxy,O=C(O)CC(=O)C(O)CC(=O)O,[O]C(CC(=O)O)C(=O)CC(=O)O + [H],4.710